Enthalpies of isomers (computed, isolated molecules, 298.15 K)

**C11H20N2OS (±1 kJ/mol)**

{"isomer": "O=C(N[C@@H]1CCCCCN1)[C@@H]1CCCS1", "delta_h_relative_to_the_lowest_isomer_listed_kj_per_mol": 10}
{"isomer": "O=C(N[C@@H]1CCCCCN1)[C@H]1CCCS1", "delta_h_relative_to_the_lowest_isomer_listed_kj_per_mol": 0}

**C7H16N2 (±1.7 kJ/mol)**

{"isomer": "CC(C)[C@@H]1CCN(N)C1", "delta_h_relative_to_the_lowest_isomer_listed_kj_per_mol": 63}
{"isomer": "CCN1CC[C@@H](CN)C1", "delta_h_relative_to_the_lowest_isomer_listed_kj_per_mol": 10}
{"isomer": "CC[C@@H]1CCN(CN)C1", "delta_h_relative_to_the_lowest_isomer_listed_kj_per_mol": 0}

**C5H9FO2 (±0.8 kJ/mol)**

{"isomer": "OCC[C@@H](O)/C=C\\F", "delta_h_relative_to_the_lowest_isomer_listed_kj_per_mol": 0}
{"isomer": "OCC[C@@H](O)/C=C/F", "delta_h_relative_to_the_lowest_isomer_listed_kj_per_mol": 0}

**C8H10O2 (±0.8 kJ/mol)**

{"isomer": "C=C/C=C\\O[C@@H](C=C)C=O", "delta_h_relative_to_the_lowest_isomer_listed_kj_per_mol": 4}
{"isomer": "C=C/C=C/O[C@@H](C=C)C=O", "delta_h_relative_to_the_lowest_isomer_listed_kj_per_mol": 0}

**C6H7F3O2 (±0.9 kJ/mol)**

{"isomer": "COC(=O)C/C=C\\C(F)(F)F", "delta_h_relative_to_the_lowest_isomer_listed_kj_per_mol": 7}
{"isomer": "COC(=O)C/C=C/C(F)(F)F", "delta_h_relative_to_the_lowest_isomer_listed_kj_per_mol": 0}

**C10H15Cl (±0.9 kJ/mol)**

{"isomer": "ClC[C@@H]1C=CCC[C@@H]1C1CC1", "delta_h_relative_to_the_lowest_isomer_listed_kj_per_mol": 4}
{"isomer": "ClC[C@@H]1C=CCC[C@H]1C1CC1", "delta_h_relative_to_the_lowest_isomer_listed_kj_per_mol": 0}

**C10H17NO (±2 kJ/mol)**

{"isomer": "C=C[C@@H](C=O)C[C@H](C=C)N(C)C", "delta_h_relative_to_the_lowest_isomer_listed_kj_per_mol": 157}
{"isomer": "CC(C)(C)[C@@H](N)Cc1ccco1", "delta_h_relative_to_the_lowest_isomer_listed_kj_per_mol": 0}

**C3H3BrN2S (±1.4 kJ/mol)**

{"isomer": "C#CNC(=S)NBr", "delta_h_relative_to_the_lowest_isomer_listed_kj_per_mol": 273}
{"isomer": "Sc1cc(Br)[nH]n1", "delta_h_relative_to_the_lowest_isomer_listed_kj_per_mol": 70}
{"isomer": "Sc1cc(Br)n[nH]1", "delta_h_relative_to_the_lowest_isomer_listed_kj_per_mol": 66}
{"isomer": "Sc1nc(Br)c[nH]1", "delta_h_relative_to_the_lowest_isomer_listed_kj_per_mol": 20}
{"isomer": "Nc1nc(Br)cs1", "delta_h_relative_to_the_lowest_isomer_listed_kj_per_mol": 0}